Computed molecules in contact (isolated molecules, best geometry found, against the relaxed molecules far apart, ±0.4 kJ/mol)

pair: binding energy (kJ/mol)
O=C=NCCCl with dimethyl sulfide, CSC: 15
tetramethylammonium, C[N+](C)(C)C with neopentane, CC(C)(C)C: 17
CCOC(C)=N with pyridine, c1ccncc1: 19
O=C(Cl)C[SiH3] with bromomethane, CBr: 19
benzene, c1ccccc1 with ethylene glycol, OCCO: 20
CC#C[C@@H](C)Cl with acetamide, CC(N)=O: 30